**Enthalpies of isomers of C13H21OP (computed, gas phase, 298.15 K, ±0.2 kcal/mol)**

{"isomer": "Cc1cccc([P@@](C)[C@@H](C)O)c1C(C)C", "relative_enthalpy_kcal_per_mol": 0.0}
{"isomer": "Cc1cccc([P@@](C)[C@H](C)O)c1C(C)C", "relative_enthalpy_kcal_per_mol": 1.4}